Effects of one substituent (computed, isolated molecules, 298.15 K, ±2 kJ/mol)

Bond dissociation enthalpy:

| substituent | molecule | product | bond dissociation enthalpy (kJ/mol) |
| --- | --- | --- | --- |
| amino | Nc1c[nH]c2cc(O)ccc12 | NC1=C[N]c2cc(O)ccc21 + [H] | 330.9 |
| chloro | Oc1ccc2c(Cl)c[nH]c2c1 | Oc1ccc2c(c1)[N]C=C2Cl + [H] | 363.3 |
| isopropyl | CC(C)c1c[nH]c2cc(O)ccc12 | CC(C)C1=C[N]c2cc(O)ccc21 + [H] | 367.3 |
| cyano | N#Cc1c[nH]c2cc(O)ccc12 | N#CC1=C[N]c2cc(O)ccc21 + [H] | 378.6 |
| nitro | O=[N+]([O-])c1c[nH]c2cc(O)ccc12 | O=[N+]([O-])C1=C[N]c2cc(O)ccc21 + [H] | 385.0 |

| substituent | molecule | product | bond dissociation enthalpy (kJ/mol) |
| --- | --- | --- | --- |
| 4-methoxyphenyl | COc1ccc(CC(=O)OC(=O)CC2CO2)cc1 | [CH2]c1ccc(OC)cc1 + O=[C]OC(=O)CC1CO1 | 327.3 |
| acetamido | CC(=O)NCC(=O)OC(=O)CC1CO1 | [CH2]NC(C)=O + O=[C]OC(=O)CC1CO1 | 357.0 |
| trifluoromethyl | O=C(CC1CO1)OC(=O)CC(F)(F)F | O=[C]OC(=O)CC1CO1 + [CH2]C(F)(F)F | 371.2 |
| silyl | O=C(C[SiH3])OC(=O)CC1CO1 | O=[C]OC(=O)CC1CO1 + [CH2][SiH3] | 372.7 |
| H | CC(=O)OC(=O)CC1CO1 | [CH3] + O=[C]OC(=O)CC1CO1 | 384.7 |

Hydrolysis of the C(=O)-O bond with O:

| substituent | molecule | product | reaction enthalpy (kJ/mol) |
| --- | --- | --- | --- |
| mercapto | CC(CS)OC(=O)CCCO | CC(O)CS + O=C(O)CCCO | 8.8 |
| phenoxy | CC(COc1ccccc1)OC(=O)CCCO | CC(O)COc1ccccc1 + O=C(O)CCCO | 13.9 |
| methylthio | CSCC(C)OC(=O)CCCO | CSCC(C)O + O=C(O)CCCO | 14.7 |
| H | CC(C)OC(=O)CCCO | CC(C)O + O=C(O)CCCO | 20.0 |
| benzyl | CC(CCc1ccccc1)OC(=O)CCCO | CC(O)CCc1ccccc1 + O=C(O)CCCO | 24.2 |